Computed enthalpies of isomers (isolated molecules, 298.15 K, ±0.01 eV)

**C15H14O2S**

isomer,relative enthalpy (eV)
COc1ccc(CC(=O)/C=C/c2cccs2)cc1,0.000
COc1ccc(CC(=O)/C=C\c2cccs2)cc1,0.211

**C6H10O2**

isomer,relative enthalpy (eV)
C[C@H](CC=O)[C@@H]1CO1,0.000
C[C@H](CC=O)[C@H]1CO1,0.014

**C12H17NO**

isomer,relative enthalpy (eV)
CC(C)CO/C=C\c1ccc(N)cc1,0.000
CC(C)CO/C=C/c1ccc(N)cc1,0.008